# Conformers, calculated (gas phase, atoms numbered as in the SMILES, hydrogens last, ±0.1 kcal/mol)

## COc1ccc([C@@H]2O[C@@H]2c2ccc(C)cc2)cc1

{"conformer": "1", "shape": "C1-O2-C3-C4 -180°; C5-C6-C7-O8 179°; O8-C9-C10-C11 13°", "relative_energy_kcal_per_mol": 0.00}
{"conformer": "2", "shape": "C1-O2-C3-C4 1°; C5-C6-C7-O8 4°; O8-C9-C10-C11 18°", "relative_energy_kcal_per_mol": 0.00}
{"conformer": "3", "shape": "C1-O2-C3-C4 1°; C5-C6-C7-O8 8°; O8-C9-C10-C11 25°", "relative_energy_kcal_per_mol": 0.06}
{"conformer": "4", "shape": "C1-O2-C3-C4 1°; C5-C6-C7-O8 11°; O8-C9-C10-C11 28°", "relative_energy_kcal_per_mol": 0.09}
{"conformer": "5", "shape": "C1-O2-C3-C4 -180°; C5-C6-C7-O8 11°; O8-C9-C10-C11 27°", "relative_energy_kcal_per_mol": 0.19}

## C=CC[C@H]1CC[C@H](c2ccc(N)cc2)CC1

{"conformer": "1", "shape": "C1-C2-C3-C4 -121°; C2-C3-C4-C5 65°; C6-C7-C8-C9 116°; C10-C11-N12-H30 28°; C3 on C4 equatorial; C8 on C7 equatorial", "relative_energy_kcal_per_mol": 0.00}
{"conformer": "2", "shape": "C1-C2-C3-C4 115°; C2-C3-C4-C5 -63°; C6-C7-C8-C9 116°; C10-C11-N12-H30 28°; C3 on C4 equatorial; C8 on C7 equatorial", "relative_energy_kcal_per_mol": 0.82}
{"conformer": "3", "shape": "C1-C2-C3-C4 -11°; C2-C3-C4-C5 167°; C6-C7-C8-C9 119°; C10-C11-N12-H30 27°; C3 on C4 equatorial; C8 on C7 equatorial", "relative_energy_kcal_per_mol": 1.19}

## CN(C/N=C/[C@@H]1C[C@@H]2CCCC[C@@]23CCCN[C@@H]3C1)[C@@H]1CS1

{"conformer": "1", "shape": "C1-N2-C3-N4 63°; N2-C3-N4-C5 115°; N4-C5-C6-C7 123°; C1-N2-C20-C21 32°", "relative_energy_kcal_per_mol": 0.00}
{"conformer": "2", "shape": "C1-N2-C3-N4 141°; N2-C3-N4-C5 -4°; N4-C5-C6-C7 -117°; C1-N2-C20-C21 155°", "relative_energy_kcal_per_mol": 1.12}
{"conformer": "3", "shape": "C1-N2-C3-N4 -63°; N2-C3-N4-C5 130°; N4-C5-C6-C7 122°; C1-N2-C20-C21 -84°", "relative_energy_kcal_per_mol": 2.54}
{"conformer": "4", "shape": "C1-N2-C3-N4 -62°; N2-C3-N4-C5 128°; N4-C5-C6-C7 -120°; C1-N2-C20-C21 -84°", "relative_energy_kcal_per_mol": 2.58}
{"conformer": "5", "shape": "C1-N2-C3-N4 66°; N2-C3-N4-C5 128°; N4-C5-C6-C7 -114°; C1-N2-C20-C21 156°", "relative_energy_kcal_per_mol": 2.78}

## CN(C/N=C/[C@@H]1C[C@@H]2CCCC[C@@]23CCCN[C@H]3C1)[C@H]1CS1

{"conformer": "1", "shape": "C1-N2-C3-N4 83°; N2-C3-N4-C5 6°; N4-C5-C6-C7 135°; C1-N2-C20-C21 -26°; C5 on C6 axial; C9 on C8 axial; C12 on C13 equatorial; C14 on C13 axial; N17 on C18 equatorial; C7 on C8 equatorial; C14 on C13 equatorial; C18 on C13 axial; C12 on C13 axial; C8 on C13 equatorial; C19 on C18 axial", "relative_energy_kcal_per_mol": 0.00}
{"conformer": "2", "shape": "C1-N2-C3-N4 86°; N2-C3-N4-C5 4°; N4-C5-C6-C7 133°; C1-N2-C20-C21 -154°; C5 on C6 axial; C9 on C8 axial; C12 on C13 equatorial; C14 on C13 axial; N17 on C18 equatorial; C7 on C8 equatorial; C14 on C13 equatorial; C18 on C13 axial; C12 on C13 axial; C8 on C13 equatorial; C19 on C18 axial", "relative_energy_kcal_per_mol": 1.94}
{"conformer": "3", "shape": "C1-N2-C3-N4 -61°; N2-C3-N4-C5 -143°; N4-C5-C6-C7 -84°; C1-N2-C20-C21 82°; C5 on C6 axial; C9 on C8 axial; C12 on C13 equatorial; C14 on C13 axial; N17 on C18 equatorial; C7 on C8 equatorial; C14 on C13 equatorial; C18 on C13 axial; C12 on C13 axial; C8 on C13 equatorial; C19 on C18 axial", "relative_energy_kcal_per_mol": 4.20}
{"conformer": "4", "shape": "C1-N2-C3-N4 -57°; N2-C3-N4-C5 131°; N4-C5-C6-C7 -29°; C1-N2-C20-C21 94°; C5 on C6 axial; C9 on C8 axial; C12 on C13 equatorial; C14 on C13 axial; N17 on C18 equatorial; C7 on C8 equatorial; C14 on C13 equatorial; C18 on C13 axial; C12 on C13 axial; C8 on C13 equatorial; C19 on C18 axial", "relative_energy_kcal_per_mol": 4.61}
{"conformer": "5", "shape": "C1-N2-C3-N4 175°; N2-C3-N4-C5 125°; N4-C5-C6-C7 -122°; C1-N2-C20-C21 -24°", "relative_energy_kcal_per_mol": 4.87}

## C#CS[C@@H]1[C@@](O)(C#N)O[C@]2(S)CCC[C@@]12Cl

{"conformer": "1", "shape": "C2-S3-C4-C5 -174°; C4-C5-O6-H19 -62°; O9-C10-S11-H20 -52°", "relative_energy_kcal_per_mol": 0.00}
{"conformer": "2", "shape": "C2-S3-C4-C5 -76°; C4-C5-O6-H19 -50°; O9-C10-S11-H20 -166°", "relative_energy_kcal_per_mol": 0.94}
{"conformer": "3", "shape": "C2-S3-C4-C5 -167°; C4-C5-O6-H19 174°; O9-C10-S11-H20 -51°", "relative_energy_kcal_per_mol": 2.38}
{"conformer": "4", "shape": "C2-S3-C4-C5 -81°; C4-C5-O6-H19 175°; O9-C10-S11-H20 -45°", "relative_energy_kcal_per_mol": 2.58}

## C#CS[C@@H]1[C@@](O)(C#N)O[C@]2(S)CCC[C@]12Cl

{"conformer": "1", "shape": "C2-S3-C4-C5 -148°; C4-C5-O6-H19 176°; O9-C10-S11-H20 -47°", "relative_energy_kcal_per_mol": 0.00}
{"conformer": "2", "shape": "C2-S3-C4-C5 -77°; C4-C5-O6-H19 -180°; O9-C10-S11-H20 -46°", "relative_energy_kcal_per_mol": 0.65}
{"conformer": "3", "shape": "C2-S3-C4-C5 -77°; C4-C5-O6-H19 29°; O9-C10-S11-H20 -43°", "relative_energy_kcal_per_mol": 0.94}
{"conformer": "4", "shape": "C2-S3-C4-C5 -152°; C4-C5-O6-H19 176°; O9-C10-S11-H20 70°", "relative_energy_kcal_per_mol": 1.29}
{"conformer": "5", "shape": "C2-S3-C4-C5 -101°; C4-C5-O6-H19 -179°; O9-C10-S11-H20 177°", "relative_energy_kcal_per_mol": 1.36}